## Enthalpies of isomers, calculated (isolated molecules, 298.15 K)

### C13H24OS (±3 kJ/mol)

| isomer | relative enthalpy (kJ/mol) |
| --- | --- |
| C[C@@H]1[C@@H](CCO)[C@H]2[C@H]1C[C@H](C)SC[C@H]2C | 10.8 |
| CCO[C@@H]1CCC[C@@H]2CCSC[C@@H]2CC1 | 0.0 |

### C8H8O (±0.8 kJ/mol)

| isomer | relative enthalpy (kJ/mol) |
| --- | --- |
| O/C=C/c1ccccc1 | 2.9 |
| O/C=C\c1ccccc1 | 0.0 |

### C7H15NO (±1.7 kJ/mol)

| isomer | relative enthalpy (kJ/mol) |
| --- | --- |
| C=CC[C@@H](O)CN(C)C | 183.4 |
| CC(=O)C[C@@H](C)CCN | 71.2 |
| CCC[C@@H](N)CC(C)=O | 62.9 |
| CCC[C@@H](C)CC(N)=O | 0.0 |

### C18H20FN3OS (±1.4 kJ/mol)

| isomer | relative enthalpy (kJ/mol) |
| --- | --- |
| CCO[C@@H]1C[C@@](C#Cc2cnc[nH]2)(/C=N\c2ccsc2)CC[C@@H]1F | 20.6 |
| CCO[C@@H]1C[C@@](C#Cc2cnc[nH]2)(/C=N\c2ccsc2)CC[C@H]1F | 16.8 |
| CCO[C@@H]1C[C@](C#Cc2cnc[nH]2)(/C=N/c2ccsc2)CC[C@@H]1F | 0.2 |
| CCO[C@@H]1C[C@@](C#Cc2cnc[nH]2)(/C=N/c2ccsc2)CC[C@@H]1F | 0.0 |

### C14H22N6O2Si (±4 kJ/mol)

| isomer | relative enthalpy (kJ/mol) |
| --- | --- |
| C[C@@H]1c2nn[nH]c2[C@@H]1OCc1nc(NO)c([Si](C)(C)C)cc1N | 147.2 |
| C[Si](C)(C)c1cccc(NC[C@@H](N)Oc2cnn(/C=N/O)n2)c1 | 0.0 |

### C15H12N2 (±3 kJ/mol)

| isomer | relative enthalpy (kJ/mol) |
| --- | --- |
| N#Cc1ccc(-c2ncccc2C2CC2)cc1 | 86.0 |
| c1ccc(-c2cc(-c3ccccc3)[nH]n2)cc1 | 0.0 |

### C9H14S (±1.9 kJ/mol)

| isomer | relative enthalpy (kJ/mol) |
| --- | --- |
| C=CC/C(=C\SC)C1CC1 | 158.0 |
| C=CCS/C=C\C1CCC1 | 156.6 |
| C=CC[C@@H](C=C)S/C=C/C | 134.6 |
| C#CC[C@@H]1CC[C@@H](SC)C1 | 124.7 |
| C=C(C)CC(=S)C1CCC1 | 121.5 |
| CC#C[C@H]1CC[C@H](S)CC1 | 77.6 |
| C=CC[C@@H]1C=CCC[C@H]1S | 45.3 |
| C1C[C@@H]2CS[C@H]3CC[C@@]23C1 | 0.0 |

### C5H12O4 (±1.7 kJ/mol)

| isomer | relative enthalpy (kJ/mol) |
| --- | --- |
| COC[C@@H](O)COOC | 313.3 |
| COOC[C@@H](O)CCO | 266.2 |
| COCOCOCOC | 126.4 |
| COCCOCOCO | 95.5 |
| COCOCOCCO | 84.2 |
| COC(CO)(OC)OC | 72.6 |
| OCCCOCOCO | 42.5 |
| COCC[C@@H](O)C(O)O | 0.0 |